Computed electron affinities of radicals (isolated molecules, 298.15 K, ±0.5 kcal/mol):

{"radical": "COc1cnsc1[NH]", "anion": "COc1cnsc1[NH-]", "electron_affinity_kcal_per_mol": 45.4}